Bond dissociation enthalpies (computed, gas phase, 298.15 K, ±2 kJ/mol):

CN(C)c1ccc(C(=O)O)cc1O:

| bond | radicals formed | bond dissociation enthalpy (kJ/mol) |
| --- | --- | --- |
| C-N | [CH3] + C[N]c1ccc(C(=O)O)cc1O | 268.2 |
| O-H | CN(C)c1ccc(C(=O)O)cc1[O] + [H] | 347.3 |
| C-H | [CH2]N(C)c1ccc(C(=O)O)cc1O + [H] | 386.6 |
| C-N | C[N]C + O=C(O)c1cc[c]c(O)c1 | 408.4 |
| C-C | CN(C)c1cc[c]cc1O + O=[C]O | 448.6 |
| O-H | CN(C)c1ccc(C([O])=O)cc1O + [H] | 456.8 |
| C-O | CN(C)c1ccc([C]=O)cc1O + [OH] | 457.9 |
| C-O | CN(C)c1[c]cc(C(=O)O)cc1 + [OH] | 462.2 |
| C-H | CN(C)c1[c]cc(C(=O)O)cc1O + [H] | 471.8 |
| C-H | CN(C)c1c[c]c(C(=O)O)cc1O + [H] | 478.4 |
| C-H | CN(C)c1ccc(C(=O)O)[c]c1O + [H] | 484.4 |

ClC=CCc1ccco1:

| bond | radicals formed | bond dissociation enthalpy (kJ/mol) |
| --- | --- | --- |
| C-H | ClC=C[CH]c1ccco1 + [H] | 318.1 |
| C-C | [CH]=CCl + [CH2]c1ccco1 | 362.4 |
| C-Cl | [Cl] + [CH]=CCc1ccco1 | 399.7 |
| C-C | [CH2]C=CCl + [c]1ccco1 | 400.7 |
| C-H | Cl[C]=CCc1ccco1 + [H] | 456.8 |
| C-H | ClC=[C]Cc1ccco1 + [H] | 457.8 |
| C-H | ClC=CCc1cc[c]o1 + [H] | 501.4 |
| C-H | ClC=CCc1c[c]co1 + [H] | 501.4 |
| C-H | ClC=CCc1[c]cco1 + [H] | 502.7 |